Heats of reaction (computed, isolated molecules, 298.15 K, ±0.6 kcal/mol):

| reaction | reaction enthalpy (kcal/mol) |
| --- | --- |
| N=C(CCCO)C(F)(F)F → N=C(CCC=O)C(F)(F)F + [H][H] | 16.5 |